Conformers, computed (isolated molecules, atoms numbered as in the SMILES, hydrogens last, ±0.004 eV)

**C/C(=C/CC(=O)O)c1ccc(Cl)cc1**

{"conformer": "1", "shape": "C2-C3-C4-C5 -110°; C3-C4-C5-O6 98°; C4-C5-O7-H21 177°; C1-C2-C8-C9 51°", "energy_above_the_lowest_ev": 0.000}
{"conformer": "2", "shape": "C2-C3-C4-C5 104°; C3-C4-C5-O6 -21°; C4-C5-O7-H21 177°; C1-C2-C8-C9 121°", "energy_above_the_lowest_ev": 0.002}
{"conformer": "3", "shape": "C2-C3-C4-C5 -131°; C3-C4-C5-O6 -1°; C4-C5-O7-H21 -180°; C1-C2-C8-C9 123°", "energy_above_the_lowest_ev": 0.027}
{"conformer": "4", "shape": "C2-C3-C4-C5 120°; C3-C4-C5-O6 94°; C4-C5-O7-H21 177°; C1-C2-C8-C9 122°", "energy_above_the_lowest_ev": 0.027}

**C/C(=C\CC(=O)O)c1ccc(Cl)cc1**

{"conformer": "1", "shape": "C2-C3-C4-C5 139°; C3-C4-C5-O6 7°; C4-C5-O7-H21 -179°; C1-C2-C8-C9 31°", "energy_above_the_lowest_ev": 0.000}
{"conformer": "2", "shape": "C2-C3-C4-C5 -84°; C3-C4-C5-O6 99°; C4-C5-O7-H21 177°; C1-C2-C8-C9 31°", "energy_above_the_lowest_ev": 0.013}
{"conformer": "3", "shape": "C2-C3-C4-C5 -87°; C3-C4-C5-O6 104°; C4-C5-O7-H21 177°; C1-C2-C8-C9 147°", "energy_above_the_lowest_ev": 0.014}
{"conformer": "4", "shape": "C2-C3-C4-C5 102°; C3-C4-C5-O6 -116°; C4-C5-O7-H21 -178°; C1-C2-C8-C9 -147°", "energy_above_the_lowest_ev": 0.019}

**C/C(=C/CC(=O)O)c1ccc(N)cc1**

{"conformer": "1", "shape": "C2-C3-C4-C5 111°; C3-C4-C5-O6 -100°; C4-C5-O7-H21 -177°; C1-C2-C8-C9 -49°; C10-C11-N12-H24 28°", "energy_above_the_lowest_ev": 0.000}
{"conformer": "2", "shape": "C2-C3-C4-C5 105°; C3-C4-C5-O6 -18°; C4-C5-O7-H21 178°; C1-C2-C8-C9 122°; C10-C11-N12-H24 -26°", "energy_above_the_lowest_ev": 0.005}
{"conformer": "3", "shape": "C2-C3-C4-C5 -106°; C3-C4-C5-O6 18°; C4-C5-O7-H21 -178°; C1-C2-C8-C9 56°; C10-C11-N12-H24 156°", "energy_above_the_lowest_ev": 0.007}
{"conformer": "4", "shape": "C2-C3-C4-C5 139°; C3-C4-C5-O6 10°; C4-C5-O7-H21 -179°; C1-C2-C8-C9 51°; C10-C11-N12-H24 -157°", "energy_above_the_lowest_ev": 0.022}
{"conformer": "5", "shape": "C2-C3-C4-C5 135°; C3-C4-C5-O6 2°; C4-C5-O7-H21 -180°; C1-C2-C8-C9 -126°; C10-C11-N12-H24 157°", "energy_above_the_lowest_ev": 0.023}

**C/C(=C/CCO)B(O)O**

{"conformer": "1", "shape": "C2-C3-C4-C5 -90°; C3-C4-C5-O6 -177°; C4-C5-O6-H18 -64°; C1-C2-B7-O8 -172°; C2-B7-O8-H19 179°", "energy_above_the_lowest_ev": 0.000}
{"conformer": "2", "shape": "C2-C3-C4-C5 -98°; C3-C4-C5-O6 -173°; C4-C5-O6-H18 -178°; C1-C2-B7-O8 13°; C2-B7-O8-H19 1°", "energy_above_the_lowest_ev": 0.032}
{"conformer": "3", "shape": "C2-C3-C4-C5 102°; C3-C4-C5-O6 179°; C4-C5-O6-H18 -178°; C1-C2-B7-O8 -28°; C2-B7-O8-H19 178°", "energy_above_the_lowest_ev": 0.045}

**C/C(=C\CCO)B(O)O**

{"conformer": "1", "shape": "C2-C3-C4-C5 -126°; C3-C4-C5-O6 -62°; C4-C5-O6-H18 180°; C1-C2-B7-O8 179°; C2-B7-O8-H19 0°", "energy_above_the_lowest_ev": 0.000}
{"conformer": "2", "shape": "C2-C3-C4-C5 92°; C3-C4-C5-O6 174°; C4-C5-O6-H18 62°; C1-C2-B7-O8 0°; C2-B7-O8-H19 0°", "energy_above_the_lowest_ev": 0.014}
{"conformer": "3", "shape": "C2-C3-C4-C5 171°; C3-C4-C5-O6 -66°; C4-C5-O6-H18 173°; C1-C2-B7-O8 -1°; C2-B7-O8-H19 0°", "energy_above_the_lowest_ev": 0.041}
{"conformer": "4", "shape": "C2-C3-C4-C5 79°; C3-C4-C5-O6 59°; C4-C5-O6-H18 -61°; C1-C2-B7-O8 -177°; C2-B7-O8-H19 -179°", "energy_above_the_lowest_ev": 0.102}

**C/C(=C/CCO)CCl**

{"conformer": "1", "shape": "C2-C3-C4-C5 93°; C3-C4-C5-O6 -70°; C4-C5-O6-H17 62°; C1-C2-C7-Cl8 68°", "energy_above_the_lowest_ev": 0.000}
{"conformer": "2", "shape": "C2-C3-C4-C5 96°; C3-C4-C5-O6 -69°; C4-C5-O6-H17 178°; C1-C2-C7-Cl8 -74°", "energy_above_the_lowest_ev": 0.057}
{"conformer": "3", "shape": "C2-C3-C4-C5 78°; C3-C4-C5-O6 57°; C4-C5-O6-H17 -71°; C1-C2-C7-Cl8 73°", "energy_above_the_lowest_ev": 0.070}
{"conformer": "4", "shape": "C2-C3-C4-C5 87°; C3-C4-C5-O6 176°; C4-C5-O6-H17 177°; C1-C2-C7-Cl8 72°", "energy_above_the_lowest_ev": 0.073}
{"conformer": "5", "shape": "C2-C3-C4-C5 114°; C3-C4-C5-O6 177°; C4-C5-O6-H17 69°; C1-C2-C7-Cl8 85°", "energy_above_the_lowest_ev": 0.087}